Bonds broken and formed, computed (gas phase, 298.15 K, bond dissociation enthalpies in kJ/mol, from a machine-learned potential, ±2 kJ/mol):

O=C(O)C=COC(F)(F)F + [H][H] → C=COC(F)(F)F + O=CO; broken C-C in O=C(O)C=COC(F)(F)F 451.0, H-H in [H][H] 435.4; formed C-H in C=COC(F)(F)F 481.0, C-H in O=CO 411.6; ΔH 886.4 - 892.6 = -6.2 kJ/mol

COC(=O)CC(C(=O)O)C(C)(C)C + C → COC(C)=O + CC(C(=O)O)C(C)(C)C; broken C-C in COC(=O)CC(C(=O)O)C(C)(C)C 393.9, C-H in C 438.0; formed C-C in COC(C)=O 395.3, C-H in CC(C(=O)O)C(C)(C)C 423.7; ΔH 831.9 - 819.0 = 12.9 kJ/mol

C=CC=C(Cl)C(=O)C(C)C + S → C=CC=C(S)C(=O)C(C)C + Cl; broken C-Cl in C=CC=C(Cl)C(=O)C(C)C 394.7, S-H in S 380.5; formed C-S in C=CC=C(S)C(=O)C(C)C 370.8, Cl-H in Cl 431.1; ΔH 775.2 - 801.9 = -26.7 kJ/mol